## Proton affinity by substituent, computed (isolated molecules, 298.15 K, machine-learned potential, ±2 kJ/mol)

substituent	molecule	product	proton affinity (kJ/mol)
carbamoyl	CS(=O)(=O)c1cnc(C(N)=O)cn1	CS(=O)(=O)c1cnc(C(N)=O)c[nH+]1	852.4
ethynyl	C#Cc1cnc(S(C)(=O)=O)cn1	C#Cc1c[nH+]c(S(C)(=O)=O)cn1	855.0
mercapto	CS(=O)(=O)c1cnc(S)cn1	CS(=O)(=O)c1cnc(S)c[nH+]1	860.3
methylthio	CSc1cnc(S(C)(=O)=O)cn1	CSc1c[nH+]c(S(C)(=O)=O)cn1	876.6
tert-butyl	CC(C)(C)c1cnc(S(C)(=O)=O)cn1	CC(C)(C)c1c[nH+]c(S(C)(=O)=O)cn1	881.9

substituent	molecule	product	proton affinity (kJ/mol)
carboxy	CS(=O)(=O)N1CCOC(C(=O)O)C1	CS(=O)(=O)N1CC[OH+]C(C(=O)O)C1	813.4
methoxycarbonyl	COC(=O)C1CN(S(C)(=O)=O)CCO1	COC(=O)C1CN(S(C)(=O)=O)CC[OH+]1	828.4
hydroxy	CS(=O)(=O)N1CCOC(O)C1	CS(=O)(=O)N1CC[OH+]C(O)C1	834.5
tert-butyl	CC(C)(C)C1CN(S(C)(=O)=O)CCO1	CC(C)(C)C1CN(S(C)(=O)=O)CC[OH+]1	842.3
methylthio	CSC1CN(S(C)(=O)=O)CCO1	CSC1CN(S(C)(=O)=O)CC[OH+]1	846.0